**Electron affinities of radicals, calculated (gas phase, 298.15 K, ±0.5 kcal/mol)**

radical,anion,electron affinity (kcal/mol)
[NH]CCc1cccc(C=O)c1,[NH-]CCc1cccc(C=O)c1,28.5
C=CN(C)[CH]C(=O)O,C=CN(C)[CH-]C(=O)O,33.4
C=CC1=C[N]c2cc(N(C)C)ccc21,C=Cc1c[n-]c2cc(N(C)C)ccc12,52.1